# Conformers, calculated (isolated molecules, atoms numbered as in the SMILES, hydrogens last, machine-learned potential, ±0.1 kcal/mol)

## C[C@H]1CCCc2nnc(/C=N\c3snnc3OC(F)(F)F)nc21

{"conformer": "1", "shape": "N8-C9-C10-N11 162°; C10-N11-C12-S13 133°; N15-C16-O17-C18 38°; C16-O17-C18-F19 45°", "relative_energy_kcal_per_mol": 0.00}
{"conformer": "2", "shape": "N8-C9-C10-N11 -178°; C10-N11-C12-S13 -124°; N15-C16-O17-C18 21°; C16-O17-C18-F19 170°", "relative_energy_kcal_per_mol": 0.20}
{"conformer": "3", "shape": "N8-C9-C10-N11 -167°; C10-N11-C12-S13 -125°; N15-C16-O17-C18 27°; C16-O17-C18-F19 169°", "relative_energy_kcal_per_mol": 0.22}
{"conformer": "4", "shape": "N8-C9-C10-N11 -176°; C10-N11-C12-S13 -118°; N15-C16-O17-C18 -89°; C16-O17-C18-F19 -60°", "relative_energy_kcal_per_mol": 0.71}
{"conformer": "5", "shape": "N8-C9-C10-N11 -165°; C10-N11-C12-S13 -122°; N15-C16-O17-C18 32°; C16-O17-C18-F19 -74°", "relative_energy_kcal_per_mol": 0.77}

## CC(=O)OCCc1ccc(C(F)(F)F)cc1

{"conformer": "1", "shape": "C1-C2-O4-C5 179°; C2-O4-C5-C6 -81°; O4-C5-C6-C7 -179°; C5-C6-C7-C8 -84°; C9-C10-C11-F12 -30°", "relative_energy_kcal_per_mol": 0.00}
{"conformer": "2", "shape": "C1-C2-O4-C5 179°; C2-O4-C5-C6 -77°; O4-C5-C6-C7 -54°; C5-C6-C7-C8 -81°; C9-C10-C11-F12 -93°", "relative_energy_kcal_per_mol": 0.24}
{"conformer": "3", "shape": "C1-C2-O4-C5 179°; C2-O4-C5-C6 -78°; O4-C5-C6-C7 -54°; C5-C6-C7-C8 95°; C9-C10-C11-F12 40°", "relative_energy_kcal_per_mol": 0.27}
{"conformer": "4", "shape": "C1-C2-O4-C5 175°; C2-O4-C5-C6 -103°; O4-C5-C6-C7 60°; C5-C6-C7-C8 -98°; C9-C10-C11-F12 33°", "relative_energy_kcal_per_mol": 0.44}
{"conformer": "5", "shape": "C1-C2-O4-C5 180°; C2-O4-C5-C6 180°; O4-C5-C6-C7 180°; C5-C6-C7-C8 -91°; C9-C10-C11-F12 31°", "relative_energy_kcal_per_mol": 0.67}

## N#Cc1ccnc(CO[C@]23CCCC[C@@H]2NCC3)c1CO

{"conformer": "1", "shape": "N6-C7-C8-O9 -112°; C7-C8-O9-C10 -170°; C8-O9-C10-C11 -57°; C7-C19-C20-O21 70°; C19-C20-O21-H42 71°; O9 on C10 axial; C18 on C10 equatorial; N16 on C15 equatorial", "relative_energy_kcal_per_mol": 0.00}
{"conformer": "2", "shape": "N6-C7-C8-O9 -116°; C7-C8-O9-C10 103°; C8-O9-C10-C11 -62°; C7-C19-C20-O21 74°; C19-C20-O21-H42 -180°; O9 on C10 axial; C18 on C10 equatorial; N16 on C15 equatorial", "relative_energy_kcal_per_mol": 1.19}
{"conformer": "3", "shape": "N6-C7-C8-O9 -112°; C7-C8-O9-C10 165°; C8-O9-C10-C11 -77°; C7-C19-C20-O21 -77°; C19-C20-O21-H42 57°; hydrogen bond O21-H···O9 1.84 Å", "relative_energy_kcal_per_mol": 3.27}
{"conformer": "4", "shape": "N6-C7-C8-O9 112°; C7-C8-O9-C10 -157°; C8-O9-C10-C11 -57°; C7-C19-C20-O21 -75°; C19-C20-O21-H42 -175°; O9 on C10 axial; C18 on C10 equatorial; N16 on C15 equatorial", "relative_energy_kcal_per_mol": 3.54}
{"conformer": "5", "shape": "N6-C7-C8-O9 61°; C7-C8-O9-C10 85°; C8-O9-C10-C11 -74°; C7-C19-C20-O21 -70°; C19-C20-O21-H42 -170°; O9 on C10 axial; C18 on C10 equatorial; N16 on C15 equatorial", "relative_energy_kcal_per_mol": 4.41}

## NS(=O)(=O)[C@H]1CC[C@H]2NCN[C@@H]21

{"conformer": "1", "shape": "H13-N1-S2-O3 -59°; N1-S2-C5-C6 -174°", "relative_energy_kcal_per_mol": 0.00}
{"conformer": "2", "shape": "H13-N1-S2-O3 125°; N1-S2-C5-C6 68°", "relative_energy_kcal_per_mol": 0.14}
{"conformer": "3", "shape": "H13-N1-S2-O3 -130°; N1-S2-C5-C6 -54°", "relative_energy_kcal_per_mol": 0.36}
{"conformer": "4", "shape": "H13-N1-S2-O3 100°; N1-S2-C5-C6 179°", "relative_energy_kcal_per_mol": 0.39}
{"conformer": "5", "shape": "H13-N1-S2-O3 130°; N1-S2-C5-C6 59°", "relative_energy_kcal_per_mol": 1.84}

## NS(=O)(=O)[C@H]1CC[C@@H]2NCN[C@@H]12

{"conformer": "1", "shape": "H13-N1-S2-O3 166°; N1-S2-C5-C6 -172°; hydrogen bond N1-H···N11 2.16 Å", "relative_energy_kcal_per_mol": 0.00}
{"conformer": "2", "shape": "H13-N1-S2-O3 169°; N1-S2-C5-C6 176°", "relative_energy_kcal_per_mol": 0.45}
{"conformer": "3", "shape": "H13-N1-S2-O3 -34°; N1-S2-C5-C6 172°", "relative_energy_kcal_per_mol": 1.35}
{"conformer": "4", "shape": "H13-N1-S2-O3 164°; N1-S2-C5-C6 -69°", "relative_energy_kcal_per_mol": 1.82}
{"conformer": "5", "shape": "H13-N1-S2-O3 -39°; N1-S2-C5-C6 -74°; hydrogen bond N1-H···N11 2.20 Å", "relative_energy_kcal_per_mol": 2.09}

## CC(=O)c1cccc(C(=O)OCC(C)C)c1

{"conformer": "1", "shape": "C1-C2-C4-C5 179°; C7-C8-C9-O10 176°; C8-C9-O11-C12 179°; C9-O11-C12-C13 -85°; O11-C12-C13-C14 179°", "relative_energy_kcal_per_mol": 0.00}
{"conformer": "2", "shape": "C1-C2-C4-C5 -180°; C7-C8-C9-O10 180°; C8-C9-O11-C12 -180°; C9-O11-C12-C13 -179°; O11-C12-C13-C14 62°", "relative_energy_kcal_per_mol": 0.01}
{"conformer": "3", "shape": "C1-C2-C4-C5 180°; C7-C8-C9-O10 2°; C8-C9-O11-C12 -178°; C9-O11-C12-C13 84°; O11-C12-C13-C14 -179°", "relative_energy_kcal_per_mol": 0.12}
{"conformer": "4", "shape": "C1-C2-C4-C5 -180°; C7-C8-C9-O10 -178°; C8-C9-O11-C12 -179°; C9-O11-C12-C13 107°; O11-C12-C13-C14 174°", "relative_energy_kcal_per_mol": 0.47}
{"conformer": "5", "shape": "C1-C2-C4-C5 -1°; C7-C8-C9-O10 2°; C8-C9-O11-C12 -179°; C9-O11-C12-C13 84°; O11-C12-C13-C14 -179°", "relative_energy_kcal_per_mol": 0.51}